Computed conformers of CO[C@](O)(CC(C)(C)C)SC (isolated molecules, atoms numbered as in the SMILES, hydrogens last, ±0.4 kJ/mol)

conformer: shape | relative energy (kJ/mol)
1: C1-O2-C3-O4 -50°; O2-C3-O4-H15 81°; O2-C3-C5-C6 50°; C3-C5-C6-C7 45°; O2-C3-S10-C11 41° | 0.00
2: C1-O2-C3-O4 -45°; O2-C3-O4-H15 77°; O2-C3-C5-C6 77°; C3-C5-C6-C7 -46°; O2-C3-S10-C11 -177° | 3.38
3: C1-O2-C3-O4 -51°; O2-C3-O4-H15 80°; O2-C3-C5-C6 -171°; C3-C5-C6-C7 -43°; O2-C3-S10-C11 48° | 3.63
4: C1-O2-C3-O4 -179°; O2-C3-O4-H15 40°; O2-C3-C5-C6 68°; C3-C5-C6-C7 -167°; O2-C3-S10-C11 -54° | 6.07
5: C1-O2-C3-O4 -48°; O2-C3-O4-H15 82°; O2-C3-C5-C6 -43°; C3-C5-C6-C7 -51°; O2-C3-S10-C11 178° | 7.69